**Conformers (calculated, gas phase, atoms numbered as in the SMILES, hydrogens last, from a machine-learned potential, ±0.4 kJ/mol)**

CC(=O)OC(CO)CO:

conformer	shape	relative energy (kJ/mol)
1	C1-C2-O4-C5 -176°; C2-O4-C5-C6 -69°; O4-C5-C6-O7 100°; C5-C6-O7-H16 -51°; O4-C5-C8-O9 -57°; hydrogen bond O7-H···O3 1.95 Å	0.00
2	C1-C2-O4-C5 -178°; C2-O4-C5-C6 -85°; O4-C5-C6-O7 -61°; C5-C6-O7-H16 62°; O4-C5-C8-O9 -63°	3.91
3	C1-C2-O4-C5 -178°; C2-O4-C5-C6 -86°; O4-C5-C6-O7 -73°; C5-C6-O7-H16 65°; O4-C5-C8-O9 167°	4.28
4	C1-C2-O4-C5 178°; C2-O4-C5-C6 -155°; O4-C5-C6-O7 166°; C5-C6-O7-H16 53°; O4-C5-C8-O9 174°; hydrogen bond O7-H···O9 2.01 Å	7.13
5	C1-C2-O4-C5 177°; C2-O4-C5-C6 -157°; O4-C5-C6-O7 61°; C5-C6-O7-H16 -59°; O4-C5-C8-O9 177°	7.51

NC[SiH2]CC(F)F:

conformer	shape	relative energy (kJ/mol)
1	H8-N1-C2-Si3 -178°; N1-C2-Si3-C4 52°; C2-Si3-C4-C5 39°; Si3-C4-C5-F6 172°	0.00
2	H8-N1-C2-Si3 -169°; N1-C2-Si3-C4 -46°; C2-Si3-C4-C5 -63°; Si3-C4-C5-F6 178°	0.92
3	H8-N1-C2-Si3 -173°; N1-C2-Si3-C4 62°; C2-Si3-C4-C5 82°; Si3-C4-C5-F6 66°	2.91
4	H8-N1-C2-Si3 -68°; N1-C2-Si3-C4 -64°; C2-Si3-C4-C5 161°; Si3-C4-C5-F6 175°	3.13
5	H8-N1-C2-Si3 -73°; N1-C2-Si3-C4 -70°; C2-Si3-C4-C5 24°; Si3-C4-C5-F6 175°	4.20